Conformers (computed, isolated molecules, atoms numbered as in the SMILES, hydrogens last, ±0.004 eV)

Cn1nc(CCC[C@@H]2[C@@H](Cl)[C@@H](CN)[C@H](Br)C[C@@H]2O)cc1C=O:

| conformer | shape | relative energy (eV) |
| --- | --- | --- |
| 1 | N3-C4-C5-C6 -55°; C4-C5-C6-C7 -56°; C5-C6-C7-C8 -53°; C6-C7-C8-C9 -56°; C9-C11-C12-N13 -49°; C7 on C8 axial; Cl10 on C9 axial; C12 on C11 equatorial; Br15 on C14 equatorial; O18 on C17 equatorial | 0.000 |
| 2 | N3-C4-C5-C6 -20°; C4-C5-C6-C7 -82°; C5-C6-C7-C8 62°; C6-C7-C8-C9 -156°; C9-C11-C12-N13 -50°; C7 on C8 axial; Cl10 on C9 axial; C12 on C11 equatorial; Br15 on C14 equatorial; O18 on C17 equatorial; hydrogen bond O18-H···N3 1.91 Å | 0.031 |
| 3 | N3-C4-C5-C6 63°; C4-C5-C6-C7 55°; C5-C6-C7-C8 57°; C6-C7-C8-C9 179°; C9-C11-C12-N13 -165°; C7 on C8 equatorial; Cl10 on C9 equatorial; C12 on C11 axial; Br15 on C14 axial; O18 on C17 axial | 0.060 |
| 4 | N3-C4-C5-C6 84°; C4-C5-C6-C7 180°; C5-C6-C7-C8 -175°; C6-C7-C8-C9 -67°; C9-C11-C12-N13 -142°; C7 on C8 axial; Cl10 on C9 axial; C12 on C11 equatorial; Br15 on C14 equatorial; O18 on C17 equatorial | 0.073 |
| 5 | N3-C4-C5-C6 -111°; C4-C5-C6-C7 61°; C5-C6-C7-C8 174°; C6-C7-C8-C9 175°; C9-C11-C12-N13 -173°; C7 on C8 equatorial; Cl10 on C9 equatorial; C12 on C11 axial; Br15 on C14 axial; O18 on C17 axial | 0.114 |

Cn1nc(CCC[C@@H]2[C@@H](Cl)[C@H](CN)[C@H](Br)C[C@@H]2O)cc1C=O:

| conformer | shape | relative energy (eV) |
| --- | --- | --- |
| 1 | N3-C4-C5-C6 86°; C4-C5-C6-C7 -60°; C5-C6-C7-C8 -78°; C6-C7-C8-C9 -154°; C9-C11-C12-N13 -173°; C7 on C8 equatorial; Cl10 on C9 equatorial; C12 on C11 equatorial; Br15 on C14 axial; O18 on C17 axial; hydrogen bond O18-H···N3 1.91 Å | 0.000 |
| 2 | N3-C4-C5-C6 -61°; C4-C5-C6-C7 -61°; C5-C6-C7-C8 78°; C6-C7-C8-C9 -178°; C9-C11-C12-N13 178°; C7 on C8 equatorial; Cl10 on C9 equatorial; C12 on C11 equatorial; Br15 on C14 axial; O18 on C17 axial | 0.017 |
| 3 | N3-C4-C5-C6 77°; C4-C5-C6-C7 59°; C5-C6-C7-C8 61°; C6-C7-C8-C9 -179°; C9-C11-C12-N13 -41°; C7 on C8 equatorial; Cl10 on C9 equatorial; C12 on C11 equatorial; Br15 on C14 axial; O18 on C17 axial | 0.135 |
| 4 | N3-C4-C5-C6 64°; C4-C5-C6-C7 55°; C5-C6-C7-C8 58°; C6-C7-C8-C9 -179°; C9-C11-C12-N13 -41°; C7 on C8 equatorial; Cl10 on C9 equatorial; C12 on C11 equatorial; Br15 on C14 axial; O18 on C17 axial | 0.140 |
| 5 | N3-C4-C5-C6 -10°; C4-C5-C6-C7 -72°; C5-C6-C7-C8 159°; C6-C7-C8-C9 42°; C9-C11-C12-N13 94°; C7 on C8 equatorial; Cl10 on C9 equatorial; C12 on C11 equatorial; Br15 on C14 axial; O18 on C17 axial; hydrogen bond O18-H···N3 1.90 Å | 0.167 |

Cn1nc(CCC[C@@H]2[C@@H](Cl)[C@H](CN)[C@H](Br)C[C@H]2O)cc1C=O:

| conformer | shape | relative energy (eV) |
| --- | --- | --- |
| 1 | N3-C4-C5-C6 47°; C4-C5-C6-C7 74°; C5-C6-C7-C8 -77°; C6-C7-C8-C9 -106°; C9-C11-C12-N13 -42°; C7 on C8 equatorial; Cl10 on C9 equatorial; C12 on C11 equatorial; Br15 on C14 axial; O18 on C17 equatorial | 0.000 |
| 2 | N3-C4-C5-C6 -112°; C4-C5-C6-C7 80°; C5-C6-C7-C8 -64°; C6-C7-C8-C9 -49°; C9-C11-C12-N13 61°; C7 on C8 axial; Cl10 on C9 axial; C12 on C11 axial; Br15 on C14 equatorial; O18 on C17 axial | 0.068 |
| 3 | N3-C4-C5-C6 -58°; C4-C5-C6-C7 -57°; C5-C6-C7-C8 -54°; C6-C7-C8-C9 -49°; C9-C11-C12-N13 63°; C7 on C8 axial; Cl10 on C9 axial; C12 on C11 axial; Br15 on C14 equatorial; O18 on C17 axial | 0.140 |
| 4 | N3-C4-C5-C6 97°; C4-C5-C6-C7 -67°; C5-C6-C7-C8 169°; C6-C7-C8-C9 -175°; C9-C11-C12-N13 174° | 0.180 |
| 5 | N3-C4-C5-C6 104°; C4-C5-C6-C7 -60°; C5-C6-C7-C8 -74°; C6-C7-C8-C9 -143°; C9-C11-C12-N13 -85°; C7 on C8 axial; Cl10 on C9 axial; C12 on C11 axial; Br15 on C14 equatorial; O18 on C17 axial | 0.199 |

Cn1nc(CCC[C@@H]2[C@H](Cl)[C@@H](CN)[C@@H](Br)C[C@@H]2O)cc1C=O:

| conformer | shape | relative energy (eV) |
| --- | --- | --- |
| 1 | N3-C4-C5-C6 12°; C4-C5-C6-C7 67°; C5-C6-C7-C8 -163°; C6-C7-C8-C9 -174°; C9-C11-C12-N13 -65°; C7 on C8 equatorial; Cl10 on C9 axial; C12 on C11 axial; Br15 on C14 equatorial; O18 on C17 axial; hydrogen bond O18-H···N3 1.97 Å | 0.000 |
| 2 | N3-C4-C5-C6 107°; C4-C5-C6-C7 -53°; C5-C6-C7-C8 -53°; C6-C7-C8-C9 -54°; C9-C11-C12-N13 -62°; C7 on C8 equatorial; Cl10 on C9 axial; C12 on C11 axial; Br15 on C14 equatorial; O18 on C17 axial | 0.116 |
| 3 | N3-C4-C5-C6 115°; C4-C5-C6-C7 -64°; C5-C6-C7-C8 173°; C6-C7-C8-C9 -174°; C9-C11-C12-N13 -140°; C7 on C8 equatorial; Cl10 on C9 axial; C12 on C11 axial; Br15 on C14 equatorial; O18 on C17 axial | 0.187 |
| 4 | N3-C4-C5-C6 52°; C4-C5-C6-C7 62°; C5-C6-C7-C8 94°; C6-C7-C8-C9 -60°; C9-C11-C12-N13 -55°; C7 on C8 equatorial; Cl10 on C9 axial; C12 on C11 axial; Br15 on C14 equatorial; O18 on C17 axial | 0.220 |
| 5 | N3-C4-C5-C6 2°; C4-C5-C6-C7 71°; C5-C6-C7-C8 -159°; C6-C7-C8-C9 -173°; C9-C11-C12-N13 41°; hydrogen bond O18-H···N3 2.01 Å | 0.263 |

Cn1nc(CN)c(C[C@@H]2CCC[C@@H]3SC[C@@H]23)n1:

| conformer | shape | relative energy (eV) |
| --- | --- | --- |
| 1 | N3-C4-C5-N6 -116°; C4-C5-N6-H23 66°; C4-C7-C8-C9 -122°; C7-C8-C9-C10 176°; C8 on C9 equatorial; S14 on C13 equatorial; C15 on C16 equatorial | 0.000 |
| 2 | N3-C4-C5-N6 120°; C4-C5-N6-H23 -63°; C4-C7-C8-C9 -111°; C7-C8-C9-C10 180°; C8 on C9 equatorial; S14 on C13 equatorial; C15 on C16 equatorial | 0.016 |
| 3 | N3-C4-C5-N6 120°; C4-C5-N6-H23 -63°; C4-C7-C8-C9 -97°; C7-C8-C9-C10 64°; C8 on C9 equatorial; S14 on C13 equatorial; C15 on C16 equatorial | 0.031 |
| 4 | N3-C4-C5-N6 -108°; C4-C5-N6-H23 64°; C4-C7-C8-C9 -85°; C7-C8-C9-C10 -67°; C8 on C9 equatorial; S14 on C13 equatorial; C15 on C16 equatorial | 0.035 |
| 5 | N3-C4-C5-N6 -21°; C4-C5-N6-H23 56°; C4-C7-C8-C9 70°; C7-C8-C9-C10 -179°; C8 on C9 equatorial; S14 on C13 equatorial; C15 on C16 equatorial | 0.036 |

Cn1nc(CN)c(C[C@@H]2CCC[C@@H]3SC[C@H]23)n1:

| conformer | shape | relative energy (eV) |
| --- | --- | --- |
| 1 | N3-C4-C5-N6 94°; C4-C5-N6-H23 -179°; C4-C7-C8-C9 74°; C7-C8-C9-C10 -174°; C8 on C9 equatorial; S14 on C13 equatorial; C15 on C16 axial | 0.000 |
| 2 | N3-C4-C5-N6 77°; C4-C5-N6-H23 58°; C4-C7-C8-C9 75°; C7-C8-C9-C10 -176°; C8 on C9 equatorial; S14 on C13 equatorial; C15 on C16 axial | 0.023 |
| 3 | N3-C4-C5-N6 -100°; C4-C5-N6-H23 -179°; C4-C7-C8-C9 -140°; C7-C8-C9-C10 -173°; C8 on C9 equatorial; S14 on C13 equatorial; C15 on C16 axial | 0.025 |
| 4 | N3-C4-C5-N6 -125°; C4-C5-N6-H23 -179°; C4-C7-C8-C9 100°; C7-C8-C9-C10 -61°; C8 on C9 equatorial; S14 on C13 axial; C15 on C16 axial | 0.047 |
| 5 | N3-C4-C5-N6 104°; C4-C5-N6-H23 -180°; C4-C7-C8-C9 95°; C7-C8-C9-C10 -171°; C8 on C9 equatorial; S14 on C13 equatorial; C15 on C16 axial | 0.100 |